Electron affinities of radicals, calculated (gas phase, 298.15 K, ±2 kJ/mol)

radical               anion                  electron affinity (kJ/mol)
OCCN1C=C[N]C=C1       OCCN1C=C[N-]C=C1       79
CC(=O)OC(N)CC[NH]     CC(=O)OC(N)CC[NH-]     114
COC=CO[O]             COC=CO[O-]             160
CC(=O)[C]1CCN(F)C1    CC(=O)[C-]1CCN(F)C1    174
[O]CCN1C=CNC=C1       [O-]CCN1C=CNC=C1       189
[CH2]C(=O)OC(N)CCN    [CH2-]C(=O)OC(N)CCN    196
[CH2]C(=O)C1CCN(F)C1  [CH2-]C(=O)C1CCN(F)C1  221
C1=CN=N[N]1           c1c[n-]nn1             335